Relaxed molecules, calculated positions (Å). Atoms in no particular order

atom x y z
C1 0.58 -0.94 -0.10
H2 -2.34 -2.48 -1.31
H3 0.23 -1.74 0.54
H4 1.42 3.62 0.48
H5 -1.00 -0.39 2.03
C6 -0.47 0.49 1.68
H7 1.64 -1.11 -0.32
C8 -0.67 1.70 2.32
H9 -1.17 -3.35 -0.29
N10 -0.37 -2.32 -1.99
C11 -0.19 -0.99 -1.42
C12 0.89 2.74 0.81
C13 -1.42 -3.07 -1.33
C14 1.08 1.52 0.17
H15 1.20 -3.46 -1.11
C16 0.85 -3.09 -2.08
F17 -0.53 4.02 3.84
H18 0.08 -0.28 -3.18
H19 -1.61 -3.98 -1.88
F20 0.83 4.96 2.46
O21 0.52 -0.18 -2.33
H22 -1.34 1.77 3.17
C23 0.01 2.83 1.89
C24 -0.23 4.15 2.54
C25 0.41 0.38 0.60
H26 -1.20 -0.59 -1.25
H27 0.68 -3.95 -2.73
H28 1.64 -2.48 -2.53
H29 1.76 1.45 -0.67
F30 -1.26 4.80 1.98

Bonds of each atom but hydrogen, with their lengths:
C1: H3 1.08, H7 1.10, C11 1.53, C25 1.50
C6: H5 1.09, C8 1.38, C25 1.40
C8: C6 1.38, H22 1.08, C23 1.39
N10: C11 1.46, C13 1.45, C16 1.45
C11: C1 1.53, N10 1.46, O21 1.41, H26 1.10
C12: H4 1.08, C14 1.39, C23 1.40
C13: H2 1.09, H9 1.11, N10 1.45, H19 1.08
C14: C12 1.39, C25 1.39, H29 1.08
C16: N10 1.45, H15 1.10, H27 1.09, H28 1.09
F17: C24 1.34
F20: C24 1.34
O21: C11 1.41, H18 0.96
C23: C8 1.39, C12 1.40, C24 1.49
C24: F17 1.34, F20 1.34, C23 1.49, F30 1.34
C25: C1 1.50, C6 1.40, C14 1.39
F30: C24 1.34

Aromatic bonds: C6:C8, C6:C25, C8:C23, C12:C14, C12:C23, C14:C25

SMILES: CN(C)[C@H](O)Cc1ccc(C(F)(F)F)cc1

Atoms in the order of the SMILES: C13, N10, C16, C11, O21, C1, C25, C14, C12, C23, C24, F20, F17, F30, C8, C6


atom x y z
H1 -0.60 -0.89 1.82
H2 -3.16 0.22 -2.99
H3 2.43 1.58 -1.12
H4 0.03 0.39 -0.89
C5 -2.80 -0.22 -2.09
H6 0.81 -1.08 -0.25
C7 -2.42 -0.73 -1.07
H8 3.54 1.65 0.27
H9 -2.77 -1.49 0.84
H10 3.20 0.08 -0.51
C11 0.30 -0.15 0.02
C12 2.80 1.05 -0.25
H13 -1.48 -2.28 -0.04
H14 -1.38 0.54 1.15
C15 -1.93 -1.31 0.18
C16 -0.91 -0.41 0.89
O17 0.89 2.13 1.14
O18 1.97 0.07 2.01
S19 1.48 0.84 0.91

Bonds of each atom but hydrogen, with their lengths:
C5: H2 1.06, C7 1.20
C7: C5 1.20, C15 1.46
C11: H4 1.09, H6 1.09, C16 1.51, S19 1.78
C12: H3 1.08, H8 1.09, H10 1.08, S19 1.77
C15: C7 1.46, H9 1.08, H13 1.09, C16 1.53
C16: H1 1.09, C11 1.51, H14 1.09, C15 1.53
O17: S19 1.44
O18: S19 1.43
S19: C11 1.78, C12 1.77, O17 1.44, O18 1.43

Double bonds: O17=S19, O18=S19
Triple bond: C5#C7

SMILES: C#CCCCS(C)(=O)=O

Atoms in the order of the SMILES: C5, C7, C15, C16, C11, S19, C12, O18, O17


atom x y z
C1 -0.28 1.05 -0.63
H2 -1.28 -0.54 1.29
H3 1.30 3.77 -1.22
H4 0.88 -3.06 -0.26
C5 0.58 -1.51 0.84
H6 -0.42 -0.80 -1.62
O7 -1.27 -3.33 0.39
H8 -1.96 -0.14 -1.08
C9 0.89 3.42 -0.28
N10 -1.77 -2.24 0.26
C11 -0.83 -1.10 0.47
H12 0.17 4.16 0.08
C13 0.25 2.12 -0.46
H14 0.56 -2.13 1.74
O15 1.26 -2.17 -0.21
C16 -0.91 -0.26 -0.81
H17 1.70 3.35 0.44
H18 1.15 -0.61 1.06

Bonds of each atom but hydrogen, with their lengths:
C1: C13 1.21, C16 1.46
C5: C11 1.51, H14 1.09, O15 1.41, H18 1.09
O7: N10 1.21
C9: H3 1.08, H12 1.09, C13 1.46, H17 1.09
N10: O7 1.21, C11 1.49
C11: H2 1.09, C5 1.51, N10 1.49, C16 1.53
C13: C1 1.21, C9 1.46
O15: H4 0.97, C5 1.41
C16: C1 1.46, H6 1.09, H8 1.09, C11 1.53

Double bond: O7=N10
Triple bond: C1#C13

SMILES: CC#CC[C@H](CO)N=O

Atoms in the order of the SMILES: C9, C13, C1, C16, C11, C5, O15, N10, O7


atom x y z
H1 0.77 -1.98 0.75
O2 -1.71 -0.47 -0.70
O3 1.93 2.55 -1.02
H4 -1.30 -2.50 1.66
H5 1.91 2.83 -1.93
H6 -0.64 0.69 -1.43
N7 0.62 0.03 1.26
H8 0.83 -0.91 -0.66
H9 -2.78 -2.05 0.89
C10 -1.13 -1.17 0.12
C11 0.86 1.19 0.77
O12 0.07 1.30 -1.72
B13 0.93 1.67 -0.74
C14 0.37 -1.06 0.32
H15 1.04 1.95 1.53
N16 -1.77 -2.05 0.90

Bonds of each atom but hydrogen, with their lengths:
O2: C10 1.22
O3: H5 0.95, B13 1.36
N7: C11 1.28, C14 1.46
C10: O2 1.22, C14 1.52, N16 1.34
C11: N7 1.28, B13 1.59, H15 1.09
O12: H6 0.98, B13 1.36
B13: O3 1.36, C11 1.59, O12 1.36
C14: H1 1.09, N7 1.46, H8 1.09, C10 1.52
N16: H4 1.00, H9 1.01, C10 1.34

Double bonds: O2=C10, N7=C11

SMILES: NC(=O)C/N=C\B(O)O

Atoms in the order of the SMILES: N16, C10, O2, C14, N7, C11, B13, O3, O12


atom x y z
H1 -1.97 -1.06 -0.65
C2 -0.44 -1.71 1.52
C3 0.22 -0.93 -0.90
H4 2.42 2.66 1.06
H5 0.95 -1.25 -1.63
C6 -0.14 -2.02 0.09
N7 0.65 3.21 0.17
C8 -0.61 1.45 -0.87
C9 1.57 2.29 0.50
F10 -1.19 -0.62 1.67
F11 -1.10 -2.73 2.09
H12 -1.49 1.16 -1.42
H13 0.38 -2.96 -0.01
F14 0.68 -1.53 2.23
C15 -1.11 -1.62 -0.98
H16 2.23 0.25 0.50
C17 0.34 0.50 -0.51
H18 -1.14 3.52 -0.77
H19 -1.30 -2.32 -1.78
C20 1.46 0.95 0.19
C21 -0.41 2.77 -0.51

Bonds of each atom but hydrogen, with their lengths:
C2: C6 1.49, F10 1.33, F11 1.34, F14 1.34
C3: H5 1.08, C6 1.52, C15 1.50, C17 1.49
C6: C2 1.49, C3 1.52, H13 1.08, C15 1.50
N7: C9 1.34, C21 1.33
C8: H12 1.08, C17 1.39, C21 1.38
C9: H4 1.08, N7 1.34, C20 1.38
F10: C2 1.33
F11: C2 1.34
F14: C2 1.34
C15: H1 1.08, C3 1.50, C6 1.50, H19 1.08
C17: C3 1.49, C8 1.39, C20 1.40
C20: C9 1.38, H16 1.09, C17 1.40
C21: N7 1.33, C8 1.38, H18 1.08

Aromatic bonds: N7:C9, N7:C21, C8:C17, C8:C21, C9:C20, C17:C20

SMILES: FC(F)(F)[C@H]1C[C@H]1c1ccncc1

Atoms in the order of the SMILES: F14, C2, F11, F10, C6, C15, C3, C17, C8, C21, N7, C9, C20


atom x y z
C1 -1.61 4.07 0.89
C2 -0.91 1.67 -0.01
H3 -0.32 -2.44 -0.36
H4 -2.65 4.29 0.62
H5 -0.98 4.85 0.46
H6 0.73 -2.50 1.08
H7 -0.95 -0.72 1.34
C8 -0.10 -0.56 0.68
H9 2.97 -2.58 -1.72
H10 -1.53 4.12 1.97
Cl11 -1.88 -0.40 -1.39
C12 0.44 -1.89 0.21
H13 2.45 -3.50 -0.29
C14 -1.22 2.75 0.40
H15 0.30 0.42 -1.20
C16 -0.51 0.35 -0.48
H17 1.39 -3.39 -1.71
C18 2.12 -2.84 -1.10
H19 0.68 -0.04 1.24
O20 1.57 -1.65 -0.60

Bonds of each atom but hydrogen, with their lengths:
C1: H4 1.10, H5 1.09, H10 1.08, C14 1.46
C2: C14 1.20, C16 1.46
C8: H7 1.09, C12 1.51, C16 1.53, H19 1.09
Cl11: C16 1.81
C12: H3 1.10, H6 1.10, C8 1.51, O20 1.41
C14: C1 1.46, C2 1.20
C16: C2 1.46, C8 1.53, Cl11 1.81, H15 1.09
C18: H9 1.08, H13 1.10, H17 1.10, O20 1.40
O20: C12 1.41, C18 1.40

Triple bond: C2#C14

SMILES: CC#C[C@H](Cl)CCOC

Atoms in the order of the SMILES: C1, C14, C2, C16, Cl11, C8, C12, O20, C18